## Computed reaction thermochemistry (isolated molecules, 298.15 K, from a machine-learned potential, ±3 kJ/mol)

reaction	ΔH (kJ/mol)
CC(N)(C#N)CCl + water, O → CC(N)(C#N)CO + hydrogen chloride, Cl	14
SC1CCC(Cl)CC1 + chlorine, ClCl → SC1CCC(Cl)(Cl)CC1 + hydrogen chloride, Cl	-122
O=C(O)c1cnc(Cc2ccccc2)nc1 + methane, C → toluene, Cc1ccccc1 + Cc1ncc(C(=O)O)cn1	10
N#Cc1cccc2cc(Cl)[nH]c12 + water, O → NC(=O)c1cccc2cc(Cl)[nH]c12	-90
CCCO[SiH2]c1ccc([N+](=O)[O-])cc1 + methane, C → propane, CCC + CO[SiH2]c1ccc([N+](=O)[O-])cc1	27
Cc1ccc(CC2CC2)cc1 + hydrogen, [H][H] → Cc1ccc(CC(C)C)cc1	-161
CCc1cccc(S(=O)(=O)NCNC(C)=O)c1 + chlorine, ClCl → CCc1cccc(S(=O)(=O)NCNC(C)=O)c1Cl + hydrogen chloride, Cl	-100
CC(=O)c1cc([N+](=O)[O-])nc(S(C)(=O)=O)n1 + chlorine, ClCl → CC(=O)c1cc([N+](=O)[O-])nc(S(=O)(=O)CCl)n1 + hydrogen chloride, Cl	-92